Conformers, computed (gas phase, atoms numbered as in the SMILES, hydrogens last, machine-learned potential, ±0.4 kJ/mol)

C[C@@H]1[C@H](S(C)(=O)=O)O[C@@H](O)N(C#N)[C@@]1(CC#N)O[C@@H](Cl)C(F)(F)F:

conformer,shape,ΔE (kJ/mol)
1,C2-C3-S4-C5 168°; O8-C9-O10-H34 150°; N11-C14-C15-C16 -179°; N11-C14-O18-C19 -83°; C14-O18-C19-Cl20 70°,0.0
2,C2-C3-S4-C5 172°; O8-C9-O10-H34 58°; N11-C14-C15-C16 63°; N11-C14-O18-C19 -42°; C14-O18-C19-Cl20 100°,5.1
3,C2-C3-S4-C5 167°; O8-C9-O10-H34 -71°; N11-C14-C15-C16 -175°; N11-C14-O18-C19 -90°; C14-O18-C19-Cl20 66°,5.2
4,C2-C3-S4-C5 169°; O8-C9-O10-H34 -92°; N11-C14-C15-C16 -174°; N11-C14-O18-C19 -43°; C14-O18-C19-Cl20 110°,6.8
5,C2-C3-S4-C5 51°; O8-C9-O10-H34 -63°; N11-C14-C15-C16 -178°; N11-C14-O18-C19 55°; C14-O18-C19-Cl20 96°,16.0

C[C@@H]1[C@@H](S(N)(=O)=O)CNCCN1/C=N/[C@H]1CS[C@@H]2[C@@H]1CNC[C@H]2O:

conformer,shape,ΔE (kJ/mol)
1,C2-C3-S4-N5 57°; C3-S4-N5-H30 -167°; C11-N12-C13-N14 4°; C13-N14-C15-C16 124°; C22-C23-O24-H51 -177°; S17 on C18 equatorial; C15 on C19 equatorial; O24 on C23 equatorial; hydrogen bond N5-H···N9 2.25 Å,0.0
2,C2-C3-S4-N5 -51°; C3-S4-N5-H30 -147°; C11-N12-C13-N14 177°; C13-N14-C15-C16 117°; C22-C23-O24-H51 -176°; S17 on C18 equatorial; C15 on C19 equatorial; O24 on C23 equatorial; hydrogen bond N5-H···N14 2.00 Å,0.1
3,C2-C3-S4-N5 53°; C3-S4-N5-H30 63°; C11-N12-C13-N14 -153°; C13-N14-C15-C16 109°; C22-C23-O24-H51 -70°; S17 on C18 equatorial; C15 on C19 equatorial; O24 on C23 equatorial,7.8
4,C2-C3-S4-N5 -86°; C3-S4-N5-H30 -111°; C11-N12-C13-N14 5°; C13-N14-C15-C16 121°; C22-C23-O24-H51 -177°; S17 on C18 equatorial; C15 on C19 equatorial; O24 on C23 equatorial,12.0
5,C2-C3-S4-N5 -86°; C3-S4-N5-H30 -110°; C11-N12-C13-N14 -158°; C13-N14-C15-C16 30°; C22-C23-O24-H51 -175°; S17 on C18 equatorial; C15 on C19 equatorial; O24 on C23 equatorial,19.1

C[C@@H]1[C@@H](S(N)(=O)=O)CNCCN1/C=N\[C@H]1CS[C@@H]2[C@H]1CNC[C@H]2O:

conformer,shape,ΔE (kJ/mol)
1,C2-C3-S4-N5 -81°; C3-S4-N5-H30 118°; C11-N12-C13-N14 55°; C13-N14-C15-C16 132°; C22-C23-O24-H51 37°; S17 on C18 axial; C15 on C19 equatorial; O24 on C23 axial; hydrogen bond O24-H···N21 2.22 Å,0.0
2,C2-C3-S4-N5 54°; C3-S4-N5-H30 -118°; C11-N12-C13-N14 57°; C13-N14-C15-C16 132°; C22-C23-O24-H51 37°; S17 on C18 axial; C15 on C19 equatorial; O24 on C23 axial; hydrogen bond O24-H···N21 2.22 Å,0.8
3,C2-C3-S4-N5 -80°; C3-S4-N5-H30 118°; C11-N12-C13-N14 41°; C13-N14-C15-C16 64°; C22-C23-O24-H51 179°; S17 on C18 axial; C15 on C19 equatorial; O24 on C23 axial,11.2
4,C2-C3-S4-N5 52°; C3-S4-N5-H30 115°; C11-N12-C13-N14 34°; C13-N14-C15-C16 127°; C22-C23-O24-H51 -63°; S17 on C18 axial; C15 on C19 equatorial; O24 on C23 axial,17.8
5,C2-C3-S4-N5 173°; C3-S4-N5-H30 -113°; C11-N12-C13-N14 39°; C13-N14-C15-C16 60°; C22-C23-O24-H51 178°; S17 on C18 axial; C15 on C19 equatorial; O24 on C23 axial,19.4

C[C@@H]1[C@@H](S)[C@H]2[C@H]1[C@@H](Cl)C[C@@H]2O[C@@H]1COC[C@H]1C(=O)O:

conformer,shape,ΔE (kJ/mol)
1,C2-C3-S4-H25 51°; C9-C10-O11-C12 160°; C10-O11-C12-C13 -163°; C15-C16-C17-O18 149°; C16-C17-O19-H38 -176°,0.0
2,C2-C3-S4-H25 177°; C9-C10-O11-C12 180°; C10-O11-C12-C13 -84°; C15-C16-C17-O18 116°; C16-C17-O19-H38 180°,7.2
3,C2-C3-S4-H25 -84°; C9-C10-O11-C12 154°; C10-O11-C12-C13 -167°; C15-C16-C17-O18 -13°; C16-C17-O19-H38 179°,8.7
4,C2-C3-S4-H25 -163°; C9-C10-O11-C12 163°; C10-O11-C12-C13 57°; C15-C16-C17-O18 33°; C16-C17-O19-H38 -177°,9.5
5,C2-C3-S4-H25 -73°; C9-C10-O11-C12 72°; C10-O11-C12-C13 -169°; C15-C16-C17-O18 133°; C16-C17-O19-H38 -178°,13.4